Computed reaction enthalpies from bond strengths (isolated molecules, 298.15 K, bond dissociation enthalpies in kcal/mol, from a machine-learned potential, ±0.5 kcal/mol):

CC(C)N1CCC(O)CC1 + C (methane) -> CC (ethane) + CCN1CCC(O)CC1; broken C-C in CC(C)N1CCC(O)CC1 81.0, C-H in C (methane) 104.7; formed C-C in CC (ethane) 90.0, C-H in CCN1CCC(O)CC1 92.2; ΔH 185.7 - 182.2 = 3.5 kcal/mol